## Tautomeric equilibria, calculated (isolated molecules, 298.15 K, from a machine-learned potential, ±0.03 eV)

| tautomer A | tautomer B | ΔH (A to B) (eV) | ΔG (A to B) (eV) | B at equilibrium (%) |
| --- | --- | --- | --- | --- |
| CCCC(=O)c1cccc(C#N)c1 | CCC=C(O)c1cccc(C#N)c1 | 0.455 | 0.455 | <1 |
| CCCC(=O)c1cccc(C(=O)O)c1 | CCC=C(O)c1cccc(C(=O)O)c1 | 0.483 | 0.486 | <1 |
| CCCC(=O)c1cccc(C(F)(F)F)c1 | CCC=C(O)c1cccc(C(F)(F)F)c1 | 0.466 | 0.468 | <1 |
| CCCC(=O)c1cccc(C(N)=O)c1 | CCC=C(O)c1cccc(C(N)=O)c1 | 0.491 | 0.491 | <1 |
| CCCC(=O)c1cccc(C(N)=O)c1 | CCC=C(O)c1cccc(C(=N)O)c1 | 0.989 | 1.002 | <1 |
| CCCC(=O)c1cccc(C(N)=O)c1 | CCCC(=O)c1cccc(C(=N)O)c1 | 0.511 | 0.522 | <1 |